Distorted molecules: calculated positions (Å) and forces (kJ/mol/Å, ±0.9); atoms in the order of the SMILES, hydrogens last

## N#C[C@@](N)(Br)CC(F)(F)F

Energy above the relaxed shape: 668.2 kJ/mol

14
positions, forces
N 1.802 -2.296 0.369 -917.5 680.1 -300.5
C 0.630 -1.437 -0.012 3044.7 -2295.5 1057.5
C -0.242 -0.799 -0.304 -1885.3 1497.4 -671.7
N -0.066 -0.308 -1.607 -62.9 94.9 -118.5
Br -1.825 -2.064 -0.119 -111.2 -55.1 6.2
C -0.532 0.304 0.711 -70.9 77.9 33.1
C 0.458 1.453 0.702 14.6 -1.2 -9.9
F 0.261 2.209 1.788 -2.5 -3.9 -0.7
F 1.723 1.042 0.716 -6.3 6.6 1.4
F 0.296 2.246 -0.361 -0.7 -1.2 2.9
H 0.111 -1.033 -2.285 2.6 -5.1 8.1
H -0.826 0.285 -1.907 -4.7 5.0 -10.2
H -0.543 -0.123 1.710 2.4 -5.5 -1.5
H -1.516 0.722 0.509 -2.5 5.2 3.8

## [SiH3]CCc1cccs1

Energy above the relaxed shape: 469.9 kJ/mol

18
positions, forces
Si 0.589 -0.184 2.276 286.2 -473.6 -45.6
C -0.182 1.123 1.555 -282.9 565.4 -391.7
C -1.167 0.909 0.258 -11.1 538.3 400.4
C -0.462 0.390 -0.770 135.6 -608.0 -497.9
C -0.870 -0.987 -1.132 1117.0 913.8 -717.9
C 0.264 -1.245 -2.287 -370.9 -700.8 16.7
C 1.074 -0.347 -2.750 -273.2 349.0 462.6
S 0.915 1.161 -1.694 -180.9 -181.3 20.6
H -0.435 -1.296 2.360 50.2 29.4 25.3
H 1.765 -0.625 1.321 -105.8 9.0 79.8
H 1.287 0.111 3.488 5.2 22.9 96.8
H 0.430 2.001 1.230 34.4 -97.4 17.7
H -0.785 1.670 2.230 -98.0 23.4 119.9
H -1.914 0.260 0.556 -165.9 -106.7 48.8
H -1.621 1.912 -0.107 48.1 -120.9 122.9
H -1.428 -1.557 -0.649 -466.2 -480.7 368.5
H 0.404 -2.435 -2.883 -70.3 348.1 189.5
H 1.827 -0.357 -3.368 348.8 -29.6 -316.2

## C/C=C/C=N/CO

Energy above the relaxed shape: 208.7 kJ/mol

16
positions, forces
C -1.644 -2.591 -1.080 -347.3 340.6 -519.6
C -0.963 -1.658 -0.272 21.2 -150.6 332.4
C -0.460 -0.503 -0.556 79.2 335.7 -276.3
C 0.101 0.378 0.397 355.1 472.8 5.5
N 0.726 1.593 0.098 -295.6 -558.3 -133.2
C 1.401 2.289 1.090 -396.1 292.3 128.1
O 2.611 2.683 0.711 257.9 137.3 -261.0
H -2.741 -2.706 -0.811 132.4 0.1 -25.6
H -1.199 -3.473 -1.274 138.9 -299.3 -9.6
H -1.632 -2.026 -2.299 -36.7 -167.8 324.6
H -0.849 -1.974 0.774 -13.3 19.5 -6.0
H -0.405 -0.074 -1.586 -40.7 -62.7 69.2
H 0.217 0.053 1.405 -19.6 -36.9 88.0
H 1.500 1.823 2.037 6.2 -72.8 96.0
H 0.626 3.247 1.261 173.6 -175.8 -5.5
H 2.588 3.021 -0.239 -15.5 -73.9 192.8